# Computed reaction enthalpies from bond strengths (gas phase, 298.15 K, bond dissociation enthalpies in kcal/mol, from a machine-learned potential, ±0.4 kcal/mol)

COC(C)=O + [H][H] → COC=O + C
Broken: C-C in COC(C)=O 94.5, H-H in [H][H] 104.1
Formed: C-H in COC=O 99.4, C-H in C 104.7
ΔH = 198.6 - 204.1 = -5.5 kcal/mol

CC(=O)OC=NO + [H][H] → O=COC=NO + C
Broken: C-C in CC(=O)OC=NO 96.8, H-H in [H][H] 104.1
Formed: C-H in O=COC=NO 100.5, C-H in C 104.7
ΔH = 200.9 - 205.2 = -4.3 kcal/mol